Bond strengths (computed, gas phase, 298.15 K, some bonds left out, from a machine-learned potential, ±0.5 kcal/mol):

**C=CCSSCCC#N**

| bond | radicals formed | bond dissociation enthalpy (kcal/mol) |
| --- | --- | --- |
| C-S | [CH2]C=C + N#CCCS[S] | 46.6 |
| C-S | C=CCS[S] + [CH2]CC#N | 60.7 |
| S-S | C=CC[S] + N#CCC[S] | 67.8 |
| C-C | [CH2]SSCC=C + [CH2]C#N | 77.7 |
| C-H | C=C[CH]SSCCC#N + [H] | 83.7 |
| C-H | C=CCSSC[CH]C#N + [H] | 92.7 |
| C-H | C=CCSS[CH]CC#N + [H] | 95.1 |
| C-C | [CH]=C + [CH2]SSCCC#N | 96.2 |
| C-H | C=[C]CSSCCC#N + [H] | 109.1 |
| C-H | [CH]=CCSSCCC#N + [H] | 112.0 |
| C-C | [CH2]CSSCC=C + [C]#N | 119.7 |

**C=CCN(C)C(=O)CS**

| bond | radicals formed | bond dissociation enthalpy (kcal/mol) |
| --- | --- | --- |
| C-S | [CH2]C(=O)N(C)CC=C + [SH] | 70.5 |
| C-N | [CH2]C=C + C[N]C(=O)CS | 75.2 |
| C-C | C=CCN(C)[C]=O + [CH2]S | 78.6 |
| C-H | C=C[CH]N(C)C(=O)CS + [H] | 83.6 |
| C-H | C=CCN(C)C(=O)[CH]S + [H] | 84.8 |
| S-H | C=CCN(C)C(=O)C[S] + [H] | 87.2 |
| C-N | C=CC[N]C(=O)CS + [CH3] | 89.6 |
| C-N | C=CC[N]C + O=[C]CS | 91.6 |
| C-C | [CH]=C + [CH2]N(C)C(=O)CS | 93.1 |
| C-H | [CH2]N(CC=C)C(=O)CS + [H] | 93.2 |
| C-H | C=[C]CN(C)C(=O)CS + [H] | 108.9 |
| C-H | [CH]=CCN(C)C(=O)CS + [H] | 111.5 |

**N#Cn1nc(CN)c(O)c1C#COC[N+](=O)[O-]**

| bond | radicals formed | bond dissociation enthalpy (kcal/mol) |
| --- | --- | --- |
| C-O | N#Cn1nc(CN)c(O)c1C#C[O] + [CH2][N+](=O)[O-] | 36.5 |
| C-N | [CH2]c1nn(C#N)c(C#COC[N+](=O)[O-])c1O + [NH2] | 78.3 |
| O-H | N#Cn1nc(CN)c([O])c1C#COC[N+](=O)[O-] + [H] | 86.3 |
| C-H | N#Cn1nc([CH]N)c(O)c1C#COC[N+](=O)[O-] + [H] | 87.5 |
| C-H | N#Cn1nc(CN)c(O)c1C#CO[CH][N+](=O)[O-] + [H] | 98.0 |
| C-N | [C]#N + NCC1=N[N]C(C#COC[N+](=O)[O-])=C1O | 100.2 |
| N-H | N#Cn1nc(C[NH])c(O)c1C#COC[N+](=O)[O-] + [H] | 101.3 |
| C-O | [C]#Cc1c(O)c(CN)nn1C#N + [O]C[N+](=O)[O-] | 104.4 |
| C-C | N#Cn1n[c]c(O)c1C#COC[N+](=O)[O-] + [CH2]N | 108.7 |
| C-O | N#Cn1nc(CN)[c]c1C#COC[N+](=O)[O-] + [OH] | 120.2 |
| C-C | N#Cn1[c]c(O)c(CN)n1 + [C]#COC[N+](=O)[O-] | 145.0 |